Bond strengths (calculated, isolated molecules, 298.15 K, machine-learned potential, ±0.5 kcal/mol):

**CSC(Cl)CCc1ccc(Cl)cc1**

| bond | radicals formed | bond dissociation enthalpy (kcal/mol) |
| --- | --- | --- |
| C-S | methyl radical ([CH3]) + [S]C(Cl)CCc1ccc(Cl)cc1 | 75.4 |
| C-S | C[S] + Cl[CH]CCc1ccc(Cl)cc1 | 71.2 |
| C-Cl | CS[CH]CCc1ccc(Cl)cc1 + chlorine atom ([Cl]) | 78.3 |
| C-C | CS[CH]Cl + [CH2]Cc1ccc(Cl)cc1 | 85.0 |
| C-C | [CH2]C(Cl)SC + [CH2]c1ccc(Cl)cc1 | 78.6 |
| C-C | [CH2]CC(Cl)SC + Clc1cc[c]cc1 | 104.8 |
| C-Cl | CSC(Cl)CCc1cc[c]cc1 + chlorine atom ([Cl]) | 97.1 |
| C-H | [CH2]SC(Cl)CCc1ccc(Cl)cc1 + hydrogen atom ([H]) | 95.3 |
| C-H | CS[C](Cl)CCc1ccc(Cl)cc1 + hydrogen atom ([H]) | 91.7 |
| C-H | CSC(Cl)[CH]Cc1ccc(Cl)cc1 + hydrogen atom ([H]) | 98.7 |
| C-H | CSC(Cl)C[CH]c1ccc(Cl)cc1 + hydrogen atom ([H]) | 88.9 |
| C-H | CSC(Cl)CCc1[c]cc(Cl)cc1 + hydrogen atom ([H]) | 112.6 |
| C-H | CSC(Cl)CCc1c[c]c(Cl)cc1 + hydrogen atom ([H]) | 114.3 |

**C[Si](C)(C)C(Cl)CCC1CCC1**

| bond | radicals formed | bond dissociation enthalpy (kcal/mol) |
| --- | --- | --- |
| C-Si | methyl radical ([CH3]) + C[Si](C)C(Cl)CCC1CCC1 | 92.5 |
| C-Si | C[Si](C)C + Cl[CH]CCC1CCC1 | 87.3 |
| C-Cl | C[Si](C)(C)[CH]CCC1CCC1 + chlorine atom ([Cl]) | 82.1 |
| C-C | C[Si](C)(C)[CH]Cl + [CH2]CC1CCC1 | 84.1 |
| C-C | [CH2]C(Cl)[Si](C)(C)C + [CH2]C1CCC1 | 86.9 |
| C-C | [CH2]CC(Cl)[Si](C)(C)C + [CH]1CCC1 | 90.7 |
| C-H | [CH2][Si](C)(C)C(Cl)CCC1CCC1 + hydrogen atom ([H]) | 101.4 |
| C-H | C[Si](C)(C)[C](Cl)CCC1CCC1 + hydrogen atom ([H]) | 92.0 |
| C-H | C[Si](C)(C)C(Cl)[CH]CC1CCC1 + hydrogen atom ([H]) | 96.5 |
| C-H | C[Si](C)(C)C(Cl)C[CH]C1CCC1 + hydrogen atom ([H]) | 98.4 |
| C-H | C[Si](C)(C)C(Cl)CC[C]1CCC1 + hydrogen atom ([H]) | 97.7 |
| C-H | C[Si](C)(C)C(Cl)CCC1[CH]CC1 + hydrogen atom ([H]) | 100.6 |
| C-H | C[Si](C)(C)C(Cl)CCC1C[CH]C1 + hydrogen atom ([H]) | 100.0 |

**C[Si](C)(C)C(Cl)CCC1CO1**

| bond | radicals formed | bond dissociation enthalpy (kcal/mol) |
| --- | --- | --- |
| C-Si | methyl radical ([CH3]) + C[Si](C)C(Cl)CCC1CO1 | 92.8 |
| C-Si | C[Si](C)C + Cl[CH]CCC1CO1 | 87.5 |
| C-Cl | C[Si](C)(C)[CH]CCC1CO1 + chlorine atom ([Cl]) | 83.2 |
| C-C | C[Si](C)(C)[CH]Cl + [CH2]CC1CO1 | 84.5 |
| C-C | [CH2]C(Cl)[Si](C)(C)C + [CH2]C1CO1 | 86.1 |
| C-C | [CH2]CC(Cl)[Si](C)(C)C + [CH]1CO1 | 96.9 |
| C-H | [CH2][Si](C)(C)C(Cl)CCC1CO1 + hydrogen atom ([H]) | 101.4 |
| C-H | C[Si](C)(C)[C](Cl)CCC1CO1 + hydrogen atom ([H]) | 92.2 |
| C-H | C[Si](C)(C)C(Cl)[CH]CC1CO1 + hydrogen atom ([H]) | 96.7 |
| C-H | C[Si](C)(C)C(Cl)C[CH]C1CO1 + hydrogen atom ([H]) | 97.3 |
| C-H | C[Si](C)(C)C(Cl)CC[C]1CO1 + hydrogen atom ([H]) | 102.3 |
| C-H | C[Si](C)(C)C(Cl)CCC1[CH]O1 + hydrogen atom ([H]) | 103.8 |

**C[Si](C)(C)C(Cl)CCS**

| bond | radicals formed | bond dissociation enthalpy (kcal/mol) |
| --- | --- | --- |
| C-Si | methyl radical ([CH3]) + C[Si](C)C(Cl)CCS | 93.9 |
| C-Si | C[Si](C)C + SCC[CH]Cl | 88.0 |
| C-Cl | C[Si](C)(C)[CH]CCS + chlorine atom ([Cl]) | 83.2 |
| C-C | C[Si](C)(C)[CH]Cl + [CH2]CS | 84.0 |
| C-C | [CH2]C(Cl)[Si](C)(C)C + [CH2]S | 82.7 |
| C-S | [CH2]CC(Cl)[Si](C)(C)C + sulfanyl radical ([SH]) | 76.0 |
| C-H | [CH2][Si](C)(C)C(Cl)CCS + hydrogen atom ([H]) | 101.3 |
| C-H | C[Si](C)(C)[C](Cl)CCS + hydrogen atom ([H]) | 93.1 |
| C-H | C[Si](C)(C)C(Cl)[CH]CS + hydrogen atom ([H]) | 96.8 |
| C-H | C[Si](C)(C)C(Cl)C[CH]S + hydrogen atom ([H]) | 94.9 |
| S-H | C[Si](C)(C)C(Cl)CC[S] + hydrogen atom ([H]) | 87.0 |